# Conformers, computed (isolated molecules, atoms numbered as in the SMILES, hydrogens last, ±0.1 kcal/mol)

## CCO[C@@H]1CCC[C@H](OC(F)(F)F)[C@@H]1C(N)=O

conformer: shape | energy above the lowest (kcal/mol)
1: C1-C2-O3-C4 -180°; C2-O3-C4-C5 -80°; C7-C8-O9-C10 72°; C8-O9-C10-F11 162°; C8-C14-C15-N16 -109°; O3 on C4 axial; O9 on C8 axial; C15 on C14 equatorial; hydrogen bond N16-H···O3 1.98 Å | 0.00
2: C1-C2-O3-C4 172°; C2-O3-C4-C5 -165°; C7-C8-O9-C10 144°; C8-O9-C10-F11 -59°; C8-C14-C15-N16 115°; O3 on C4 equatorial; O9 on C8 equatorial; C15 on C14 axial | 0.12
3: C1-C2-O3-C4 -86°; C2-O3-C4-C5 -80°; C7-C8-O9-C10 105°; C8-O9-C10-F11 -176°; C8-C14-C15-N16 -100°; O3 on C4 axial; O9 on C8 axial; C15 on C14 equatorial; hydrogen bond N16-H···O3 2.01 Å | 0.71
4: C1-C2-O3-C4 -177°; C2-O3-C4-C5 -74°; C7-C8-O9-C10 68°; C8-O9-C10-F11 165°; C8-C14-C15-N16 136°; O3 on C4 equatorial; O9 on C8 equatorial; C15 on C14 axial | 0.89
5: C1-C2-O3-C4 -84°; C2-O3-C4-C5 -85°; C7-C8-O9-C10 130°; C8-O9-C10-F11 -62°; C8-C14-C15-N16 152°; O3 on C4 equatorial; O9 on C8 equatorial; C15 on C14 axial | 1.05

## CCO[C@@H]1CCC[C@H](OC(F)(F)F)[C@H]1C(N)=O

1: C1-C2-O3-C4 -179°; C2-O3-C4-C5 -84°; C7-C8-O9-C10 101°; C8-O9-C10-F11 -56°; C8-C14-C15-N16 -119°; O3 on C4 equatorial; O9 on C8 equatorial; C15 on C14 equatorial | 0.00
2: C1-C2-O3-C4 -85°; C2-O3-C4-C5 -92°; C7-C8-O9-C10 99°; C8-O9-C10-F11 -178°; C8-C14-C15-N16 -119°; O3 on C4 equatorial; O9 on C8 equatorial; C15 on C14 equatorial | 0.44
3: C1-C2-O3-C4 73°; C2-O3-C4-C5 -115°; C7-C8-O9-C10 104°; C8-O9-C10-F11 -177°; C8-C14-C15-N16 -104°; O3 on C4 equatorial; O9 on C8 equatorial; C15 on C14 equatorial | 0.71

## O/C(=C/Br)COC(F)(F)F

1: H11-O1-C2-C3 158°; O1-C2-C5-O6 41°; C2-C5-O6-C7 -169°; C5-O6-C7-F8 -178°; hydrogen bond O1-H···O6 2.10 Å | 0.00
2: H11-O1-C2-C3 162°; O1-C2-C5-O6 36°; C2-C5-O6-C7 93°; C5-O6-C7-F8 -57°; hydrogen bond O1-H···O6 2.14 Å | 0.32
3: H11-O1-C2-C3 180°; O1-C2-C5-O6 0°; C2-C5-O6-C7 -180°; C5-O6-C7-F8 60°; hydrogen bond O1-H···O6 1.96 Å | 0.45
4: H11-O1-C2-C3 6°; O1-C2-C5-O6 71°; C2-C5-O6-C7 -173°; C5-O6-C7-F8 -178° | 1.40
5: H11-O1-C2-C3 7°; O1-C2-C5-O6 58°; C2-C5-O6-C7 83°; C5-O6-C7-F8 -62° | 1.60